# Deprotonation enthalpies (calculated, isolated molecules, 298.15 K, ±0.017 eV)

## dimethylaminoacetylene, C#CN(C)C

ion formed	atom	deprotonation enthalpy (eV)
[C-]#CN(C)C	C	16.584

## acetamidoacetylene, C#CNC(C)=O

ion formed	atom	deprotonation enthalpy (eV)
C#C[N-]C(C)=O	N	14.873
C#CNC([CH2-])=O	C	15.869
[C-]#CNC(C)=O	C	15.972

## acetoxyacetylene, C#COC(C)=O

ion formed	atom	deprotonation enthalpy (eV)
C#COC([CH2-])=O	C	15.394
[C-]#COC(C)=O	C	15.996

## dimethylphosphinoacetylene, C#CP(C)C

ion formed	atom	deprotonation enthalpy (eV)
[C-]#CP(C)C	C	16.066

## methylsulfonylacetylene, C#CS(C)(=O)=O

ion formed	atom	deprotonation enthalpy (eV)
[C-]#CS(C)(=O)=O	C	15.121
C#CS([CH2-])(=O)=O	C	15.486

## methylthioacetylene, C#CSC

ion formed	atom	deprotonation enthalpy (eV)
[C-]#CSC	C	16.131

## nitroacetylene, C#C[N+](=O)[O-]

ion formed	atom	deprotonation enthalpy (eV)
[C-]#C[N+](=O)[O-]	C	15.036

## silylacetylene, C#C[SiH3]

ion formed	atom	deprotonation enthalpy (eV)
[C-]#C[SiH3]	C	15.926